Effects of one substituent (calculated, isolated molecules, 298.15 K, machine-learned potential, ±0.02 eV)

Bond dissociation enthalpy

substituent: molecule, product, bond dissociation enthalpy (eV)
- tert-butyl: CC(C)(C)c1cccnc1S, CC(C)(C)c1[c]ccnc1S + [H], 4.768
- carbamoyl: NC(=O)c1cccnc1S, NC(=O)c1[c]ccnc1S + [H], 4.770
- acetyl: CC(=O)c1cccnc1S, CC(=O)c1[c]ccnc1S + [H], 4.773
- isopropyl: CC(C)c1cccnc1S, CC(C)c1[c]ccnc1S + [H], 4.823
- ethyl: CCc1cccnc1S, CCc1[c]ccnc1S + [H], 4.850
- dimethylamino: CN(C)c1cccnc1S, CN(C)c1[c]ccnc1S + [H], 4.850
- vinyl: C=Cc1cccnc1S, C=Cc1[c]ccnc1S + [H], 4.855
- aminomethyl: NCc1cccnc1S, NCc1[c]ccnc1S + [H], 4.858
- methyl: Cc1cccnc1S, Cc1[c]ccnc1S + [H], 4.863
- H: 2-mercaptopyridine (Sc1ccccn1), Sc1c[c]ccn1 + [H], 4.865
- cyclopropyl: Sc1ncccc1C1CC1, Sc1ncc[c]c1C1CC1 + [H], 4.866
- methoxy: COc1cccnc1S, COc1[c]ccnc1S + [H], 4.868
- formyl: O=Cc1cccnc1S, O=Cc1[c]ccnc1S + [H], 4.880
- phenyl: Sc1ncccc1-c1ccccc1, Sc1ncc[c]c1-c1ccccc1 + [H], 4.881
- hydroxymethyl: OCc1cccnc1S, OCc1[c]ccnc1S + [H], 4.883
- amino: Nc1cccnc1S, Nc1[c]ccnc1S + [H], 4.887
- benzyl: Sc1ncccc1Cc1ccccc1, Sc1ncc[c]c1Cc1ccccc1 + [H], 4.894
- acetamido: CC(=O)Nc1cccnc1S, CC(=O)Nc1[c]ccnc1S + [H], 4.896
- methylthio: CSc1cccnc1S, CSc1[c]ccnc1S + [H], 4.896
- mercapto: Sc1cccnc1S, Sc1[c]ccnc1S + [H], 4.898
- methoxycarbonyl: COC(=O)c1cccnc1S, COC(=O)c1[c]ccnc1S + [H], 4.900
- carboxy: O=C(O)c1cccnc1S, O=C(O)c1[c]ccnc1S + [H], 4.913
- acetoxy: CC(=O)Oc1cccnc1S, CC(=O)Oc1[c]ccnc1S + [H], 4.918
- bromo: Sc1ncccc1Br, Sc1ncc[c]c1Br + [H], 4.919
- hydroxy: Oc1cccnc1S, Oc1[c]ccnc1S + [H], 4.920
- ethynyl: C#Cc1cccnc1S, C#Cc1[c]ccnc1S + [H], 4.923
- trifluoromethyl: FC(F)(F)c1cccnc1S, FC(F)(F)c1[c]ccnc1S + [H], 4.928
- cyano: N#Cc1cccnc1S, N#Cc1[c]ccnc1S + [H], 4.933
- chloro: Sc1ncccc1Cl, Sc1ncc[c]c1Cl + [H], 4.942
- methylsulfonyl: CS(=O)(=O)c1cccnc1S, CS(=O)(=O)c1[c]ccnc1S + [H], 4.954
- fluoro: Fc1cccnc1S, Fc1[c]ccnc1S + [H], 4.980
- nitro: O=[N+]([O-])c1cccnc1S, O=[N+]([O-])c1[c]ccnc1S + [H], 4.992

Deprotonation enthalpy

substituent: molecule, product, deprotonation enthalpy (eV)
- methylsulfonyloxy: CS(=O)(=O)OCC(O)CCl, CS(=O)(=O)OCC([O-])CCl, 15.030
- carbamoyl: NC(=O)CC(O)CCl, NC(=O)CC([O-])CCl, 15.093
- methylsulfonyl: CS(=O)(=O)CC(O)CCl, CS(=O)(=O)CC([O-])CCl, 15.213
- nitro: O=[N+]([O-])CC(O)CCl, O=[N+]([O-])CC([O-])CCl, 15.225
- cyano: N#CCC(O)CCl, N#CCC([O-])CCl, 15.281
- nitrooxy: O=[N+]([O-])OCC(O)CCl, O=[N+]([O-])OCC([O-])CCl, 15.297
- peroxycarboxy: O=C(CC(O)CCl)OO, O=C(CC([O-])CCl)OO, 15.321
- acetamido: CC(=O)NCC(O)CCl, CC(=O)NCC([O-])CCl, 15.326
- hydroxy: OCC(O)CCl, [O-]C(CO)CCl, 15.363
- hydroxymethyl: OCCC(O)CCl, [O-]C(CCl)CCO, 15.376
- trifluoromethyl: OC(CCl)CC(F)(F)F, [O-]C(CCl)CC(F)(F)F, 15.444
- acetyl: CC(=O)CC(O)CCl, CC(=O)CC([O-])CCl, 15.450
- bromo: OC(CCl)CBr, [O-]C(CCl)CBr, 15.487
- formyl: O=CCC(O)CCl, O=CCC([O-])CCl, 15.511
- dimethoxyphosphoryl: COP(=O)(CC(O)CCl)OC, COP(=O)(CC([O-])CCl)OC, 15.522
- chloro: OC(CCl)CCl, [O-]C(CCl)CCl, 15.553
- carboxy: O=C(O)CC(O)CCl, O=C(O)CC([O-])CCl, 15.556
- methylthio: CSCC(O)CCl, CSCC([O-])CCl, 15.559
- benzyl: OC(CCl)CCc1ccccc1, [O-]C(CCl)CCc1ccccc1, 15.602
- phenyl: OC(CCl)Cc1ccccc1, [O-]C(CCl)Cc1ccccc1, 15.611
- acetoxy: CC(=O)OCC(O)CCl, CC(=O)OCC([O-])CCl, 15.628
- fluoro: OC(CF)CCl, [O-]C(CF)CCl, 15.639
- methoxycarbonyl: COC(=O)CC(O)CCl, COC(=O)CC([O-])CCl, 15.641
- amino: NCC(O)CCl, NCC([O-])CCl, 15.657
- ethynyl: C#CCC(O)CCl, C#CCC([O-])CCl, 15.671
- tert-butyl: CC(C)(C)CC(O)CCl, CC(C)(C)CC([O-])CCl, 15.676
- vinyl: C=CCC(O)CCl, C=CCC([O-])CCl, 15.690
- methoxy: COCC(O)CCl, COCC([O-])CCl, 15.738
- cyclopropyl: OC(CCl)CC1CC1, [O-]C(CCl)CC1CC1, 15.772
- dimethylamino: CN(C)CC(O)CCl, CN(C)CC([O-])CCl, 15.774
- ethyl: CCCC(O)CCl, CCCC([O-])CCl, 15.796
- aminomethyl: NCCC(O)CCl, NCCC([O-])CCl, 15.805
- isopropyl: CC(C)CC(O)CCl, CC(C)CC([O-])CCl, 15.811
- methyl: CCC(O)CCl, CCC([O-])CCl, 15.857
- H: CC(O)CCl, CC([O-])CCl, 15.876

Proton affinity

substituent: molecule, product, proton affinity (eV)
- H: CC(C)OC(=O)CBr, CC(C)OC(=[OH+])CBr, 8.671
- vinyl: C=CCC(C)OC(=O)CBr, C=CCC(C)OC(=[OH+])CBr, 8.694
- phenoxy: CC(COc1ccccc1)OC(=O)CBr, CC(COc1ccccc1)OC(=[OH+])CBr, 8.794
- isopropenyl: C=C(C)CC(C)OC(=O)CBr, C=C(C)CC(C)OC(=[OH+])CBr, 8.836
- benzyl: CC(CCc1ccccc1)OC(=O)CBr, CC(CCc1ccccc1)OC(=[OH+])CBr, 8.900
- carboxy: CC(CC(=O)O)OC(=O)CBr, CC(CC(=O)O)OC(=[OH+])CBr, 8.969
- 2-hydroxyethyl: CC(CCCO)OC(=O)CBr, CC(CCCO)OC(=[OH+])CBr, 9.173
- 2-oxopropyl: CC(=O)CCC(C)OC(=O)CBr, CC(=O)CCC(C)OC(=[OH+])CBr, 9.244